## Dissociation curves (calculated, gas phase, molecules kept rigid in the shapes that they have in contact, zero with the same shapes far apart, ±0.1 kcal/mol)

### C#CCCl and c1ccncc1 (pyridine), H···N

distance (Å): interaction energy (kcal/mol)
1.79: -1.8
1.99: -4.0
2.19: -4.5
2.39: -4.2
2.59: -3.7
2.89: -2.8
3.19: -2.1
3.69: -1.3
4.19: -0.8
5.19: -0.4
6.19: -0.2
8.19: -0.1

### C[SiH2]Cl and CC(=O)O (acetic acid), Cl···H

1.94: -2.4
2.14: -5.6
2.34: -6.3
2.54: -5.9
2.74: -5.1
3.04: -3.9
3.34: -2.9
3.84: -1.8
4.34: -1.1
5.34: -0.5
6.34: -0.3
8.34: -0.1